**Calculated geometry (gas phase, Å, at the energy minimum)**

19
C5H8O5S
O 1.4853 -1.5796 -0.1922
H 0.5185 -0.5982 3.8643
H 1.4962 -2.8306 1.3782
O 0.4148 -1.3053 3.2150
H -0.1190 -2.2866 0.9152
H -0.9859 -0.3429 0.2433
H -1.4668 3.1493 -1.8461
O -0.3674 0.8062 -3.0434
H -1.4729 2.4968 -0.1858
C -0.9772 2.4694 -1.1521
H 1.2739 -0.4983 -1.8745
O -2.5526 0.5504 -1.8798
H 0.0792 2.7031 -1.0611
C 0.9209 -1.9755 1.0320
O 1.5336 0.1796 1.9482
C 1.0095 -0.8881 2.0825
S -1.1530 0.8544 -1.8448
C -0.4141 -0.1835 -0.6575
C 0.7767 -0.7207 -0.9415
SMILES: CS(=O)(=O)/C=C/OCC(=O)O

21
C6H10O4S
C -1.0449 -1.1519 -0.4287
C -2.4372 -2.3160 -2.2283
H 2.7415 3.6814 1.1746
H 1.7373 -0.8032 1.2961
H 1.4070 3.4187 0.0215
C 0.8257 -0.4764 0.8162
H -1.7419 -0.7704 0.3227
O 2.4365 1.1612 2.4880
C -1.5710 -2.3978 -1.0553
C 2.1760 2.9368 0.6190
H 2.8355 2.3318 0.0044
C 0.4382 0.8043 0.8892
H -0.4653 1.2141 0.4668
H -0.8814 -0.3912 -1.1952
O -1.0677 -2.7017 -2.3532
H -1.6585 -3.2540 -0.3970
O 0.5093 2.7343 2.5824
S 1.4035 1.9065 1.8284
O 0.1902 -1.4771 0.2030
H -3.1558 -3.1035 -2.4092
H -2.6771 -1.3460 -2.6455
SMILES: CS(=O)(=O)/C=C/OC[C@H]1CO1

19
C5H9ClO3S
C -0.7416 -0.0744 -0.3200
O 0.7121 0.2462 1.5572
H 1.8753 0.7636 -0.0746
C 1.4465 1.2182 0.8204
H -0.8439 -1.0313 1.5547
S -2.1820 -0.8796 -0.8784
H -1.0654 -1.4814 -2.8649
O -2.9833 0.0882 -1.5662
H 0.7890 2.0374 0.5240
H -0.9396 -2.7483 -1.5985
O -2.7294 -1.6375 0.2092
C -0.3241 -0.3199 0.9285
H 3.1890 0.9007 2.0440
Cl 3.5142 2.9161 0.8780
H -0.3053 0.6405 -0.9997
C 2.5340 1.7115 1.7427
H -2.4709 -2.5140 -2.4933
C -1.5889 -2.0263 -2.0841
H 2.1140 2.1902 2.6212
SMILES: CS(=O)(=O)/C=C/OCCCl

19
C5H9ClO3S
H -2.6980 0.1363 0.5827
H -0.5624 1.4399 2.9757
O 0.3483 0.7674 -0.5985
C 1.0538 -1.0185 -2.0330
H 0.6863 0.2418 3.4236
H 1.9109 0.9511 -1.8703
H 0.3266 0.9121 -2.6692
C 0.9321 0.4811 -1.8687
C 0.1364 0.6971 2.6027
S -0.7702 -0.6129 1.8463
C -0.9920 0.6420 -0.5538
O 0.1775 -1.5485 1.3145
C -1.6222 0.1478 0.5133
O -1.7772 -1.0535 2.7650
H 0.8170 1.1161 1.8673
Cl 1.8269 -1.3583 -3.5994
H 0.0789 -1.4975 -2.0311
H -1.5353 1.0047 -1.4225
H 1.6626 -1.4482 -1.2446
SMILES: CS(=O)(=O)/C=C\OCCCl

29
C11H14O3S
H 1.7155 1.3527 -0.2329
C -2.7678 -2.1884 -2.5623
H -1.1661 -4.7291 -0.9993
H -1.8469 -0.8825 1.6808
C -1.8581 -0.4382 0.6856
H -2.3144 -4.2095 -3.1292
H -0.9800 -3.0068 0.7577
C -1.5829 -3.7457 -1.1646
H -2.6890 0.2659 0.6462
H 4.0509 1.9039 2.3385
C -2.6608 -1.2201 -1.5701
H -3.2747 -1.9558 -3.4881
H -0.5503 0.8035 -0.5068
H 4.5091 1.4835 0.6540
O 3.2425 3.6604 -0.5732
H 0.2962 -0.3509 0.5419
C 1.6370 2.0314 0.6014
H 0.6123 2.8288 2.2589
H -3.0880 -0.2377 -1.7272
O -0.4693 1.3161 1.4917
C -2.0167 -1.5022 -0.3660
C 0.6181 2.0885 1.4708
C -1.4776 -2.7741 -0.1755
O 2.5418 4.1549 1.7633
C -0.5641 0.3203 0.4734
S 2.9070 3.2117 0.7458
C 4.2866 2.2872 1.3505
H 5.1186 2.9864 1.3961
C -2.2287 -3.4543 -2.3613
SMILES: CS(=O)(=O)/C=C/OCCc1ccccc1

18
C4H9NO3S
H -1.4651 -1.5911 -0.1665
C -0.1879 0.9588 0.8736
O -1.6360 0.8693 -2.6482
S -0.9251 0.1713 -1.6179
C 1.5868 -0.3683 1.6397
H 2.5733 0.9015 0.4093
H -2.9253 -0.7437 -0.7882
H -1.2176 2.2651 -0.4353
H -2.0132 -1.8531 -1.8518
O 0.2255 -0.2933 1.1333
H -0.0200 1.6955 1.6567
C -1.9447 -1.1422 -1.0311
N 2.5827 -0.0720 0.6781
H 1.6740 -1.3957 1.9753
H 2.4511 -0.6230 -0.1601
C -0.8048 1.2836 -0.2648
H 1.6729 0.3118 2.4883
O 0.3736 -0.3744 -1.8905
SMILES: CS(=O)(=O)/C=C\OCN